Computed reaction enthalpies from bond strengths (gas phase, 298.15 K, bond dissociation enthalpies in kcal/mol, machine-learned potential, ±0.5 kcal/mol)

COn1ccc(=O)cc1 + hydrogen peroxide, OO → methyl hydroperoxide, COO + O=c1ccn(O)cc1
Broken: O-N in COn1ccc(=O)cc1 41.9, O-O in hydrogen peroxide, OO 50.1
Formed: O-O in methyl hydroperoxide, COO 44.1, N-O in O=c1ccn(O)cc1 48.5
ΔH = 92.0 - 92.6 = -0.6 kcal/mol

COc1c[nH]c(N(C)C)n1 + hydrogen, [H][H] → CN(C)c1nc(O)c[nH]1 + methane, C
Broken: O-C in COc1c[nH]c(N(C)C)n1 52.9, H-H in hydrogen, [H][H] 104.1
Formed: O-H in CN(C)c1nc(O)c[nH]1 76.7, C-H in methane, C 104.7
ΔH = 157.0 - 181.4 = -24.4 kcal/mol

CC(C)(C)C1=CC(=O)C=CC1=O + water, O → tert-butanol, CC(C)(C)O + O=C1C=CC(=O)C=C1
Broken: C-C in CC(C)(C)C1=CC(=O)C=CC1=O 100.2, O-H in water, O 118.6
Formed: C-O in tert-butanol, CC(C)(C)O 96.1, C-H in O=C1C=CC(=O)C=C1 113.0
ΔH = 218.8 - 209.1 = 9.7 kcal/mol